Calculated geometry (isolated molecules, Å, at the energy minimum)

C[C@]1(NC(=O)N[C@H]2CCNCN2)CCSC1, C10H20N4OS:

36
C[C@]1(NC(=O)N[C@H]2CCNCN2)CCSC1 C10H20N4OS
N -0.587 2.106 3.489
H 1.698 -0.566 1.776
H -1.752 0.893 -2.488
C -0.376 -0.391 2.015
H 2.244 -0.071 -4.634
C 0.884 0.319 -2.959
H 0.809 -2.479 -1.960
H -0.819 -2.621 -2.666
H -2.331 -0.753 -2.165
H -0.894 0.070 -0.331
H 0.689 -1.064 3.774
H 0.370 1.003 -3.635
C -0.072 -0.325 3.512
C 1.831 -0.569 -3.760
H -0.881 -1.332 1.777
H 1.326 1.322 3.469
H -1.618 2.722 1.790
H -2.210 0.476 1.946
N -1.284 0.683 1.590
H -1.676 -0.335 -3.758
H -1.451 2.013 4.009
H 1.438 0.909 -2.230
H -0.983 -0.594 4.052
C -0.176 -0.569 -2.244
C 0.360 1.083 3.919
H 2.639 -0.935 -3.129
H 0.065 2.249 1.538
C -1.576 -0.164 -2.688
N 0.870 -0.281 1.280
O 2.070 -0.915 -0.544
N -0.150 -0.443 -0.790
C 0.096 -2.032 -2.650
C -0.854 1.999 2.067
S 0.823 -1.976 -4.299
H 0.485 1.147 4.999
C 0.994 -0.577 -0.072

Rotational constants (GHz): 1.265, 0.221, 0.210

CC(=O)[C@](O)(COc1cnncn1)C(C)(C)c1nnno1, C11H14N6O4:

35
CC(=O)[C@](O)(COc1cnncn1)C(C)(C)c1nnno1 C11H14N6O4
N 0.065 0.431 -3.373
N 1.805 2.882 1.776
C -2.079 1.391 1.200
O 0.195 -1.011 -1.585
C -0.906 0.526 1.679
C 0.294 0.543 -4.697
C -0.367 0.041 -0.786
H -2.914 0.744 0.943
H -2.387 2.061 2.002
H -1.808 2.000 0.341
H -0.496 -0.821 3.356
H 2.675 -1.666 0.615
H 2.300 -0.614 1.975
H -2.183 -0.748 2.836
C 0.363 -0.743 -2.879
C 0.273 1.428 1.900
H 0.305 0.896 -0.770
H -1.429 -2.268 0.840
C -0.600 -0.570 0.589
O -1.720 -1.406 0.502
C 2.005 -0.883 0.960
H 2.099 -0.006 0.325
O 0.393 -2.582 1.334
H -1.320 0.348 -1.210
N 1.070 -1.582 -4.980
C 0.610 -1.440 0.992
H -1.479 0.586 3.759
C -1.282 -0.161 2.993
C 0.876 -1.772 -3.696
N 0.770 -0.378 -5.510
N 1.989 2.330 2.880
H 0.062 1.497 -5.149
O 0.978 1.338 3.021
H 1.117 -2.744 -3.289
N 0.724 2.355 1.108

Rotational constants (GHz): 0.552, 0.193, 0.176

O=C(O)N1CCNCC1, C5H10N2O2:

19
O=C(O)N1CCNCC1 C5H10N2O2
H 1.021 1.545 0.892
H -1.127 1.585 2.036
C -0.372 -1.446 0.863
N -0.544 -0.410 1.873
O 0.410 1.716 -2.424
C 0.572 0.610 -1.952
H -1.902 0.729 0.687
H -1.223 -0.707 2.560
H 0.994 -0.088 -3.610
H 0.841 -1.745 -0.896
H 1.674 -0.961 0.460
N 0.412 0.277 -0.653
O 0.930 -0.452 -2.720
H -1.289 -1.619 0.282
C -0.969 0.841 1.257
H -0.186 2.207 -0.230
H -0.091 -2.377 1.352
C 0.732 -1.026 -0.092
C 0.119 1.320 0.315

Rotational constants (GHz): 3.292, 1.226, 0.952